A distorted molecule, calculated positions (Å), relaxed positions (Å), forces (eV/Å, ±0.009) and work on the way back, half of force times distance (eV). Atoms in the order of the SMILES, hydrogens last

## C=C(C)CC(=O)OC(C)=O

atom x y z x0 y0 z0 Fx Fy Fz work
C1 -1.913 1.291 -1.935 -1.930 1.272 -1.836 2.820 -4.581 3.581 0.197
C2 -0.606 0.710 -1.716 -0.726 0.715 -1.704 -9.686 2.790 0.118 0.589
C3 0.438 1.285 -2.369 0.505 1.279 -2.344 8.738 -2.484 1.640 0.321
C4 -0.625 -0.497 -0.986 -0.553 -0.549 -0.914 1.947 -5.182 2.766 0.304
C5 0.310 -0.322 0.427 0.273 -0.374 0.336 -7.492 -14.265 -8.845 0.912
O6 0.635 0.654 0.701 0.718 0.653 0.763 5.662 13.129 5.785 0.408
O7 0.484 -1.677 0.967 0.473 -1.593 0.920 -0.886 2.378 -2.895 0.173
C8 1.016 -1.669 2.123 1.048 -1.714 2.192 3.191 -3.462 6.980 0.370
C9 0.666 -0.515 3.258 0.666 -0.692 3.218 -6.586 -8.714 -1.943 0.810
O10 1.640 -2.691 2.530 1.737 -2.663 2.387 -1.612 2.954 -1.560 0.075
H11 -2.118 2.157 -2.391 -2.067 2.174 -2.416 -0.172 3.063 -2.004 0.047
H12 -2.774 0.883 -1.366 -2.805 0.841 -1.369 0.696 0.008 -0.584 -0.010
H13 0.280 2.146 -2.863 0.270 2.170 -2.922 -0.725 2.466 -2.071 0.094
H14 0.948 0.398 -2.933 0.962 0.545 -3.010 -0.447 1.975 0.213 0.134
H15 1.434 1.622 -1.544 1.244 1.541 -1.587 -2.791 -1.033 -2.114 0.352
H16 -1.578 -1.028 -0.643 -1.515 -0.960 -0.607 0.840 1.589 -0.532 0.071
H17 -0.183 -1.365 -1.611 -0.063 -1.324 -1.509 -0.050 1.242 1.024 0.075
H18 0.842 -1.166 4.139 0.778 -1.150 4.196 -0.575 0.786 -0.344 0.015
H19 1.407 0.062 3.141 1.332 0.163 3.133 4.352 5.838 -0.759 0.135
H20 -0.497 -0.493 2.924 -0.349 -0.336 3.070 2.779 1.501 1.547 0.436

Sum of the work: 5.506 eV. Energy above the relaxed shape: 5.637 eV